Bonds broken and formed, calculated (gas phase, 298.15 K, bond dissociation enthalpies in kJ/mol, ±1.9 kJ/mol)

NCc1ccc(S)[nH]1 + hydrogen, [H][H] -> hydrogen sulfide, S + NCc1ccc[nH]1
Broken: S-C in NCc1ccc(S)[nH]1 399.8, H-H in hydrogen, [H][H] 435.4
Formed: S-H in hydrogen sulfide, S 380.5, C-H in NCc1ccc[nH]1 500.0
ΔH = 835.2 - 880.5 = -45.3 kJ/mol